Computed reaction energies (isolated molecules, 298.15 K, ±2 kJ/mol):

reaction                                   ΔH (kJ/mol)  ΔG (kJ/mol)
CC(=O)CC(O)S + ClCl → O=C(CCl)CC(O)S + Cl  -100         -99